Electron affinities of radicals, computed (gas phase, 298.15 K, ±0.02 eV)

radical	anion	electron affinity (eV)
[CH2]S(=O)(=O)c1cccc(OCN(C)C)c1	[CH2-]S(=O)(=O)c1cccc(OCN(C)C)c1	2.380
[O]P(=O)(O)c1ccco1	O=P([O-])(O)c1ccco1	4.346